# Proton affinity by substituent (computed, gas phase, 298.15 K, from a machine-learned potential, ±2 kJ/mol)

substituent,molecule,product,proton affinity (kJ/mol)
bromo,C[Si](C)(C)C(=O)CCC(=O)Br,C[Si](C)(C)C(=[OH+])CCC(=O)Br,862.1
propargyl,C#CCC(=O)CCC(=O)[Si](C)(C)C,C#CCC(=O)CCC(=[OH+])[Si](C)(C)C,901.7
allyl,C=CCC(=O)CCC(=O)[Si](C)(C)C,C=CCC(=O)CCC(=[OH+])[Si](C)(C)C,916.2
trifluoromethoxy,C[Si](C)(C)C(=O)CCC(=O)OC(F)(F)F,C[Si](C)(C)C(=[OH+])CCC(=O)OC(F)(F)F,869.2
H,C[Si](C)(C)C(=O)CCC=O,C[Si](C)(C)C(=[OH+])CCC=O,890.8
methylsulfinyl,CS(=O)C(=O)CCC(=O)[Si](C)(C)C,CS(=O)C(=O)CCC(=[OH+])[Si](C)(C)C,894.4